# Computed proton affinities (gas phase, 298.15 K, ±0.5 kcal/mol)

## N#CC1CC(=O)NC1=O

{"ion_formed": "N#CC1CC(=O)NC1=[OH+]", "atom": "O", "proton_affinity_kcal_per_mol": 184.6}
{"ion_formed": "N#CC1CC(=[OH+])NC1=O", "atom": "O", "proton_affinity_kcal_per_mol": 184.5}
{"ion_formed": "[NH+]#CC1CC(=O)NC1=O", "atom": "N", "proton_affinity_kcal_per_mol": 182.0}

## CCCC=CCO

{"ion_formed": "CCCC=CC[OH2+]", "atom": "O", "proton_affinity_kcal_per_mol": 191.9}

## NC(=O)COCC(N)=O

{"ion_formed": "NC(=O)COCC(N)=[OH+]", "atom": "O", "proton_affinity_kcal_per_mol": 224.5}

## Clc1ccnnn1

{"ion_formed": "Clc1ccn[nH+]n1", "atom": "N", "proton_affinity_kcal_per_mol": 205.1}
{"ion_formed": "Clc1cc[nH+]nn1", "atom": "N", "proton_affinity_kcal_per_mol": 202.9}
{"ion_formed": "Clc1ccnn[nH+]1", "atom": "N", "proton_affinity_kcal_per_mol": 201.3}